**Electron affinities of radicals, calculated (isolated molecules, 298.15 K, machine-learned potential, ±2 kJ/mol)**

radical	anion	electron affinity (kJ/mol)
CC1NC(=O)[C]1c1ccc(F)cc1	CC1NC(=O)[C-]1c1ccc(F)cc1	193.4
CC1[N]C(=O)C1c1ccc(F)cc1	CC1[N-]C(=O)C1c1ccc(F)cc1	297.0